## Conformers of NC(=O)[C@@H]1CCCN[C@H]1S(N)(=O)=O, calculated (isolated molecules, atoms numbered as in the SMILES, hydrogens last, ±0.4 kJ/mol)

| conformer | shape | energy above the lowest (kJ/mol) |
| --- | --- | --- |
| 1 | H14-N1-C2-O3 164°; N1-C2-C4-C5 -88°; N8-C9-S10-N11 -147°; C9-S10-N11-H25 76°; C2 on C4 equatorial; S10 on C9 equatorial; hydrogen bond N11-H···O3 2.05 Å | 0.0 |
| 2 | H14-N1-C2-O3 173°; N1-C2-C4-C5 -71°; N8-C9-S10-N11 -55°; C9-S10-N11-H25 54°; C2 on C4 axial; S10 on C9 axial | 1.9 |
| 3 | H14-N1-C2-O3 171°; N1-C2-C4-C5 96°; N8-C9-S10-N11 -162°; C9-S10-N11-H25 -73°; C2 on C4 axial; S10 on C9 axial; hydrogen bond N1-H···N8 2.13 Å | 4.0 |
| 4 | H14-N1-C2-O3 164°; N1-C2-C4-C5 -83°; N8-C9-S10-N11 -138°; C9-S10-N11-H25 -72°; C2 on C4 equatorial; S10 on C9 equatorial; hydrogen bond N11-H···O3 2.12 Å | 6.6 |
| 5 | H14-N1-C2-O3 171°; N1-C2-C4-C5 -70°; N8-C9-S10-N11 -62°; C9-S10-N11-H25 -140°; C2 on C4 axial; S10 on C9 axial | 7.2 |